**Geometry and vibrations, computed (isolated molecules, Å, at the energy minimum)**

CON1CCCCC1, C6H13NO

21
CON1CCCCC1 C6H13NO
C -2.88 -0.86 -0.31
O -1.82 -0.17 -0.95
N -0.69 -0.20 -0.08
C 0.37 -0.87 -0.82
C 1.65 -0.88 0.01
C 2.06 0.54 0.37
C 0.90 1.27 1.03
C -0.34 1.20 0.16
H -3.15 -0.38 0.63
H -3.73 -0.81 -1.00
H -2.62 -1.90 -0.13
H 0.55 -0.36 -1.78
H 0.03 -1.88 -1.04
H 1.46 -1.45 0.92
H 2.43 -1.39 -0.54
H 2.94 0.53 1.02
H 2.35 1.07 -0.55
H 0.68 0.81 2.00
H 1.15 2.32 1.21
H -1.19 1.67 0.64
H -0.17 1.71 -0.80

Vibrational wavenumbers, cm⁻¹: 17, 131, 209, 248, 277, 370, 383, 433, 467, 502, 550, 799, 818, 870, 883, 926, 957, 986, 1051, 1069, 1082, 1100, 1142, 1176, 1184, 1185, 1223, 1278, 1297, 1297, 1312, 1353, 1383, 1388, 1388, 1402, 1465, 1483, 1488, 1491, 1500, 1504, 1515, 1523, 2970, 2973, 3019, 3027, 3040, 3041, 3084, 3088, 3090, 3094, 3094, 3097, 3131
Zero-point energy: 119.9 kcal/mol
Entropy at 298.15 K (vibrations below 60 cm^-1 counted as 60): 367.8 J/(mol K)
Rotational constants (GHz): 4.167, 1.407, 1.166

CN(CBr)C(=O)Cc1ccco1, C8H10BrNO2

22
CN(CBr)C(=O)Cc1ccco1 C8H10BrNO2
C 0.75 -2.83 0.75
N 0.42 -1.60 0.04
C -0.46 -1.71 -1.06
Br 0.43 -2.40 -2.71
C 1.27 -0.53 0.20
O 2.17 -0.55 1.02
C 1.04 0.71 -0.66
C -0.03 1.59 -0.10
C 0.01 2.65 0.75
C -1.35 3.05 0.95
C -2.11 2.20 0.23
O -1.32 1.29 -0.42
H 1.40 -3.46 0.15
H -0.18 -3.37 0.96
H 1.25 -2.57 1.67
H -1.23 -2.45 -0.86
H -0.89 -0.77 -1.35
H 1.98 1.25 -0.63
H 0.82 0.46 -1.69
H 0.90 3.09 1.16
H -1.71 3.86 1.56
H -3.16 2.10 0.06

Vibrational wavenumbers, cm⁻¹: 23, 41, 63, 71, 77, 100, 146, 251, 278, 323, 370, 447, 463, 559, 592, 608, 642, 662, 745, 762, 813, 846, 882, 899, 911, 929, 960, 1009, 1032, 1091, 1117, 1148, 1165, 1180, 1243, 1245, 1271, 1294, 1330, 1342, 1424, 1428, 1454, 1480, 1499, 1522, 1526, 1550, 1643, 1747, 3044, 3077, 3120, 3141, 3146, 3184, 3235, 3261, 3271, 3294
Zero-point energy: 108.6 kcal/mol
Entropy at 298.15 K (vibrations below 60 cm^-1 counted as 60): 474.9 J/(mol K)
Rotational constants (GHz): 1.167, 0.371, 0.322

CN[C@@H](Cc1n[nH]nc1C=O)[C@@H]1C[C@@](N)(O)[C@@H](C(=O)OC)CN1, C13H22N6O4

45
CN[C@@H](Cc1n[nH]nc1C=O)[C@@H]1C[C@@](N)(O)[C@@H](C(=O)OC)CN1 C13H22N6O4
C 0.01 -2.13 3.67
N -0.25 -1.81 2.27
C 0.74 -0.89 1.70
C 2.02 -1.61 1.28
C 3.15 -0.68 0.99
N 3.22 0.55 1.49
N 4.35 1.03 1.00
N 5.04 0.23 0.22
C 4.30 -0.88 0.19
C 4.74 -2.04 -0.58
O 4.14 -3.09 -0.61
C 0.13 -0.14 0.52
C -0.80 0.98 0.98
C -1.41 1.72 -0.20
N -2.39 2.67 0.28
O -0.32 2.33 -0.89
C -2.11 0.70 -1.12
C -2.68 1.34 -2.35
O -2.34 2.41 -2.82
O -3.62 0.58 -2.91
C -4.19 1.11 -4.12
C -1.14 -0.43 -1.51
N -0.56 -1.09 -0.36
H -0.69 -2.89 4.00
H 1.03 -2.50 3.87
H -0.15 -1.24 4.27
H -0.24 -2.67 1.73
H 0.98 -0.16 2.47
H 1.83 -2.22 0.40
H 2.34 -2.30 2.07
H 4.66 1.96 1.20
H 5.67 -1.89 -1.15
H 0.93 0.31 -0.06
H -1.59 0.57 1.60
H -0.23 1.71 1.57
H -1.95 3.28 0.95
H -2.70 3.25 -0.49
H -0.69 2.71 -1.69
H -2.94 0.26 -0.56
H -4.65 2.07 -3.93
H -3.41 1.22 -4.88
H -4.92 0.38 -4.44
H -0.33 -0.01 -2.12
H -1.67 -1.17 -2.12
H -1.30 -1.52 0.18

Vibrational wavenumbers, cm⁻¹: 7, 24, 30, 46, 60, 78, 94, 110, 115, 140, 149, 156, 169, 184, 191, 227, 242, 252, 270, 272, 301, 306, 317, 322, 330, 362, 380, 407, 436, 458, 505, 518, 541, 561, 563, 585, 615, 656, 713, 722, 724, 755, 778, 792, 805, 819, 843, 886, 895, 912, 951, 974, 985, 999, 1003, 1017, 1030, 1049, 1060, 1074, 1089, 1108, 1144, 1148, 1159, 1164, 1178, 1182, 1185, 1191, 1213, 1221, 1226, 1234, 1247, 1262, 1272, 1291, 1315, 1327, 1341, 1349, 1359, 1375, 1387, 1392, 1399, 1408, 1411, 1461, 1463, 1470, 1479, 1480, 1482, 1490, 1496, 1498, 1503, 1506, 1508, 1525, 1535, 1551, 1665, 1754, 1756, 2974, 2978, 3033, 3041, 3052, 3060, 3062, 3068, 3073, 3077, 3096, 3097, 3109, 3124, 3152, 3185, 3477, 3492, 3508, 3575, 3671, 3748
Zero-point energy: 236.8 kcal/mol
Entropy at 298.15 K (vibrations below 60 cm^-1 counted as 60): 663.0 J/(mol K)
Rotational constants (GHz): 0.396, 0.133, 0.126

CN[C@@H](Cc1n[nH]nc1C=O)[C@@H]1C[C@@](N)(O)[C@H](C(=O)OC)CN1, C13H22N6O4

45
CN[C@@H](Cc1n[nH]nc1C=O)[C@@H]1C[C@@](N)(O)[C@H](C(=O)OC)CN1 C13H22N6O4
C 0.51 3.05 -0.41
N 1.08 2.05 0.48
C 0.24 0.89 0.78
C -0.85 1.31 1.78
C -0.26 1.88 3.02
N 0.40 1.12 3.90
N 0.79 1.98 4.83
N 0.45 3.23 4.66
C -0.23 3.20 3.51
C -0.78 4.45 2.98
O -1.43 4.52 1.96
C -0.37 0.19 -0.44
C -1.05 -1.12 -0.06
C -1.52 -1.91 -1.28
N -2.10 -3.21 -0.97
O -2.55 -1.14 -1.88
C -0.38 -2.08 -2.29
C 0.72 -3.00 -1.81
O 0.73 -3.64 -0.79
O 1.72 -3.05 -2.70
C 2.82 -3.89 -2.32
C 0.19 -0.70 -2.62
N 0.71 -0.12 -1.38
H 0.22 2.67 -1.41
H 1.23 3.85 -0.55
H -0.38 3.49 0.04
H 1.98 1.74 0.14
H 0.89 0.17 1.28
H -1.52 2.04 1.33
H -1.45 0.44 2.06
H 1.31 1.67 5.64
H -0.57 5.34 3.59
H -1.12 0.86 -0.90
H -0.36 -1.73 0.50
H -1.94 -0.93 0.55
H -2.82 -3.08 -0.27
H -1.38 -3.81 -0.58
H -3.03 -1.75 -2.45
H -0.80 -2.53 -3.20
H 2.48 -4.92 -2.20
H 3.53 -3.82 -3.14
H 3.25 -3.54 -1.39
H -0.60 -0.10 -3.07
H 1.01 -0.80 -3.33
H 1.21 0.73 -1.60

Vibrational wavenumbers, cm⁻¹: 17, 27, 43, 46, 65, 75, 114, 121, 135, 144, 148, 167, 182, 184, 211, 227, 254, 263, 276, 293, 314, 318, 332, 335, 350, 358, 373, 412, 434, 453, 476, 507, 534, 542, 565, 568, 583, 647, 665, 714, 724, 735, 764, 781, 798, 827, 848, 868, 885, 925, 934, 966, 983, 987, 1003, 1019, 1020, 1042, 1064, 1080, 1091, 1104, 1128, 1141, 1160, 1171, 1179, 1185, 1191, 1199, 1211, 1212, 1224, 1244, 1250, 1271, 1275, 1288, 1297, 1318, 1344, 1345, 1359, 1370, 1382, 1396, 1409, 1416, 1421, 1429, 1461, 1464, 1471, 1478, 1483, 1488, 1491, 1497, 1508, 1509, 1513, 1534, 1537, 1560, 1649, 1753, 1781, 2958, 2972, 2976, 3006, 3048, 3052, 3055, 3066, 3078, 3089, 3111, 3120, 3130, 3137, 3150, 3180, 3488, 3538, 3558, 3577, 3671, 3798
Zero-point energy: 236.8 kcal/mol
Entropy at 298.15 K (vibrations below 60 cm^-1 counted as 60): 655.3 J/(mol K)
Rotational constants (GHz): 0.488, 0.124, 0.120

O=C(Nc1ccccc1)N[C@@]1(CCO)CC[C@@H]2CCCCC[C@H]21, C19H28N2O2

51
O=C(Nc1ccccc1)N[C@@]1(CCO)CC[C@@H]2CCCCC[C@H]21 C19H28N2O2
O 0.46 1.49 -1.09
C 1.03 1.24 -0.03
N 1.50 2.21 0.82
C 1.48 3.60 0.63
C 0.64 4.24 -0.29
C 0.67 5.63 -0.38
C 1.51 6.39 0.42
C 2.34 5.75 1.33
C 2.33 4.36 1.43
N 1.26 -0.03 0.41
C 0.75 -1.23 -0.24
C 1.15 -1.29 -1.73
C 2.60 -0.99 -2.07
O 2.92 0.39 -2.10
C 1.34 -2.44 0.50
C 0.35 -3.57 0.25
C -1.00 -2.88 0.43
C -2.16 -3.61 -0.24
C -3.55 -3.10 0.13
C -3.76 -1.59 0.01
C -2.99 -0.78 1.06
C -1.55 -0.39 0.69
C -0.81 -1.45 -0.12
H 2.13 1.90 1.54
H -0.01 3.65 -0.91
H 0.01 6.11 -1.09
H 1.51 7.47 0.34
H 3.00 6.32 1.96
H 2.98 3.87 2.14
H 1.56 -0.14 1.36
H 0.92 -2.30 -2.07
H 0.51 -0.62 -2.30
H 2.82 -1.43 -3.05
H 3.28 -1.45 -1.35
H 2.10 0.89 -2.20
H 2.36 -2.66 0.19
H 1.36 -2.23 1.58
H 0.48 -4.41 0.93
H 0.44 -3.95 -0.77
H -1.20 -2.81 1.51
H -2.01 -3.55 -1.32
H -2.11 -4.68 0.02
H -3.77 -3.38 1.16
H -4.28 -3.61 -0.49
H -4.82 -1.39 0.13
H -3.51 -1.24 -1.00
H -3.53 0.15 1.27
H -3.00 -1.35 1.99
H -1.55 0.54 0.12
H -1.01 -0.19 1.62
H -1.21 -1.43 -1.13

Vibrational wavenumbers, cm⁻¹: 10, 22, 40, 49, 61, 72, 96, 116, 151, 162, 189, 210, 218, 241, 248, 253, 269, 296, 302, 333, 348, 356, 369, 388, 412, 420, 439, 465, 484, 487, 511, 524, 534, 562, 614, 625, 671, 702, 740, 762, 775, 780, 800, 824, 835, 841, 854, 860, 874, 890, 913, 917, 955, 966, 981, 983, 999, 1002, 1005, 1015, 1029, 1030, 1041, 1050, 1057, 1080, 1098, 1106, 1113, 1125, 1133, 1144, 1164, 1172, 1173, 1183, 1200, 1222, 1228, 1235, 1250, 1256, 1264, 1282, 1292, 1307, 1314, 1315, 1332, 1340, 1351, 1355, 1357, 1360, 1369, 1376, 1383, 1390, 1391, 1394, 1404, 1405, 1451, 1470, 1479, 1487, 1491, 1492, 1500, 1501, 1509, 1512, 1524, 1533, 1544, 1576, 1646, 1654, 1739, 2993, 3007, 3008, 3010, 3013, 3019, 3025, 3030, 3037, 3039, 3048, 3051, 3058, 3063, 3069, 3073, 3092, 3096, 3097, 3102, 3163, 3186, 3195, 3210, 3255, 3627, 3635, 3776
Zero-point energy: 283.0 kcal/mol
Entropy at 298.15 K (vibrations below 60 cm^-1 counted as 60): 635.3 J/(mol K)
Rotational constants (GHz): 0.455, 0.140, 0.120

C=C[C@@H]1C[C@@H](C(C)=O)[C@@H](C)S1, C9H14OS

25
C=C[C@@H]1C[C@@H](C(C)=O)[C@@H](C)S1 C9H14OS
C 1.24 -3.31 2.00
C 0.57 -2.37 1.34
C 1.21 -1.34 0.47
C 0.83 0.09 0.84
C -0.46 0.42 0.11
C -0.88 1.87 0.24
C -2.28 2.21 -0.23
O -0.14 2.71 0.69
C -0.24 0.03 -1.37
C 0.52 1.07 -2.18
S 0.67 -1.56 -1.27
H 2.32 -3.39 1.92
H 0.74 -4.04 2.62
H -0.51 -2.32 1.42
H 2.29 -1.48 0.50
H 1.61 0.79 0.52
H 0.72 0.20 1.92
H -1.27 -0.20 0.49
H -2.44 3.28 -0.15
H -2.42 1.88 -1.26
H -3.00 1.67 0.38
H -1.19 -0.19 -1.85
H 0.75 0.68 -3.17
H -0.07 1.98 -2.30
H 1.46 1.34 -1.70

Vibrational wavenumbers, cm⁻¹: 43, 65, 84, 96, 115, 165, 216, 246, 267, 310, 324, 330, 362, 415, 508, 545, 589, 631, 689, 706, 755, 821, 870, 927, 935, 952, 983, 1004, 1010, 1016, 1042, 1066, 1075, 1150, 1152, 1190, 1207, 1224, 1265, 1297, 1309, 1316, 1332, 1355, 1387, 1405, 1420, 1462, 1472, 1485, 1492, 1492, 1506, 1687, 1771, 3033, 3034, 3043, 3069, 3073, 3085, 3110, 3112, 3120, 3135, 3143, 3152, 3163, 3239
Zero-point energy: 133.0 kcal/mol
Entropy at 298.15 K (vibrations below 60 cm^-1 counted as 60): 459.8 J/(mol K)
Rotational constants (GHz): 1.577, 0.641, 0.533